Electron affinities of radicals (calculated, gas phase, 298.15 K, ±2 kJ/mol)

radical              anion                 electron affinity (kJ/mol)
CC[C](CC#N)C(C)=O    CC[C-](CC#N)C(C)=O    204
CCC([CH]C#N)C(C)=O   CCC([CH-]C#N)C(C)=O   186
[CH2]C(=O)C(CC)CC#N  [CH2-]C(=O)C(CC)CC#N  235